**Computed conformers (gas phase, atoms numbered as in the SMILES, hydrogens last, from a machine-learned potential, ±0.1 kcal/mol)**

**C[C@H]1C[C@H](N)S[C@]1([N+](=O)[O-])[C@](Br)(CC#N)[C@H](C)CCO**

| conformer | shape | ΔE (kcal/mol) |
| --- | --- | --- |
| 1 | C3-C4-N5-H28 73°; S6-C7-N8-O9 -66°; S6-C7-C11-Br12 154°; C7-C11-C13-C14 -81°; C7-C11-C16-C17 -179°; hydrogen bond O20-H···N5 2.19 Å | 0.00 |
| 2 | C3-C4-N5-H28 175°; S6-C7-N8-O9 175°; S6-C7-C11-Br12 -42°; C7-C11-C13-C14 76°; C7-C11-C16-C17 -49° | 0.71 |
| 3 | C3-C4-N5-H28 176°; S6-C7-N8-O9 -152°; S6-C7-C11-Br12 -49°; C7-C11-C13-C14 -90°; C7-C11-C16-C17 -44° | 1.48 |
| 4 | C3-C4-N5-H28 176°; S6-C7-N8-O9 31°; S6-C7-C11-Br12 -52°; C7-C11-C13-C14 161°; C7-C11-C16-C17 -56° | 3.55 |
| 5 | C3-C4-N5-H28 160°; S6-C7-N8-O9 -152°; S6-C7-C11-Br12 -57°; C7-C11-C13-C14 -106°; C7-C11-C16-C17 -48°; hydrogen bond O20-H···N15 2.23 Å | 3.75 |

**C=Cc1cccnc1N(C)C**

| conformer | shape | ΔE (kcal/mol) |
| --- | --- | --- |
| 1 | C1-C2-C3-C4 -32°; N7-C8-N9-C10 119° | 0.00 |
| 2 | C1-C2-C3-C4 161°; N7-C8-N9-C10 -11° | 1.42 |

**C/C(=C/c1c(CO)cnnc1C(C)(C)C)C1CCC1**

| conformer | shape | ΔE (kcal/mol) |
| --- | --- | --- |
| 1 | C2-C3-C4-C5 -76°; C4-C5-C6-O7 -61°; C5-C6-O7-H26 70°; N10-C11-C12-C13 -6°; C1-C2-C16-C17 -50° | 0.00 |
| 2 | C2-C3-C4-C5 -77°; C4-C5-C6-O7 -169°; C5-C6-O7-H26 69°; N10-C11-C12-C13 -6°; C1-C2-C16-C17 -51° | 0.05 |
| 3 | C2-C3-C4-C5 -77°; C4-C5-C6-O7 -170°; C5-C6-O7-H26 70°; N10-C11-C12-C13 -7°; C1-C2-C16-C17 49° | 0.89 |
| 4 | C2-C3-C4-C5 91°; C4-C5-C6-O7 177°; C5-C6-O7-H26 -179°; N10-C11-C12-C13 -113°; C1-C2-C16-C17 163° | 1.44 |
| 5 | C2-C3-C4-C5 -72°; C4-C5-C6-O7 -68°; C5-C6-O7-H26 171°; N10-C11-C12-C13 -2°; C1-C2-C16-C17 164° | 1.99 |

**C/C(=C\c1c(CO)cnnc1C(C)(C)C)C1CCC1**

| conformer | shape | ΔE (kcal/mol) |
| --- | --- | --- |
| 1 | C2-C3-C4-C5 -76°; C4-C5-C6-O7 -59°; C5-C6-O7-H26 69°; N10-C11-C12-C13 -125°; C1-C2-C16-C17 -60° | 0.00 |
| 2 | C2-C3-C4-C5 77°; C4-C5-C6-O7 169°; C5-C6-O7-H26 -69°; N10-C11-C12-C13 6°; C1-C2-C16-C17 -168° | 0.32 |
| 3 | C2-C3-C4-C5 -80°; C4-C5-C6-O7 -175°; C5-C6-O7-H26 -179°; N10-C11-C12-C13 -127°; C1-C2-C16-C17 -168° | 0.34 |
| 4 | C2-C3-C4-C5 88°; C4-C5-C6-O7 -76°; C5-C6-O7-H26 69°; N10-C11-C12-C13 -113°; C1-C2-C16-C17 -50° | 1.79 |

**CCC[C@H](C)CS**

| conformer | shape | ΔE (kcal/mol) |
| --- | --- | --- |
| 1 | C1-C2-C3-C4 175°; C2-C3-C4-C5 -176°; C3-C4-C6-S7 58°; C4-C6-S7-H21 69° | 0.00 |
| 2 | C1-C2-C3-C4 -175°; C2-C3-C4-C5 -63°; C3-C4-C6-S7 -171°; C4-C6-S7-H21 65° | 0.13 |
| 3 | C1-C2-C3-C4 60°; C2-C3-C4-C5 180°; C3-C4-C6-S7 61°; C4-C6-S7-H21 -73° | 0.26 |
| 4 | C1-C2-C3-C4 -59°; C2-C3-C4-C5 -58°; C3-C4-C6-S7 -172°; C4-C6-S7-H21 66° | 0.38 |
| 5 | C1-C2-C3-C4 -178°; C2-C3-C4-C5 66°; C3-C4-C6-S7 -62°; C4-C6-S7-H21 70° | 0.47 |

**CC(=O)Oc1cccc2cc(C3CC3)[nH]c12**

| conformer | shape | ΔE (kcal/mol) |
| --- | --- | --- |
| 1 | C1-C2-O4-C5 176°; C2-O4-C5-C6 -136°; C10-C11-C12-C13 24°; hydrogen bond N15-H···O3 2.12 Å | 0.00 |
| 2 | C1-C2-O4-C5 -174°; C2-O4-C5-C6 140°; C10-C11-C12-C13 143°; hydrogen bond N15-H···O3 2.04 Å | 0.18 |
| 3 | C1-C2-O4-C5 179°; C2-O4-C5-C6 -62°; C10-C11-C12-C13 -95° | 1.68 |
| 4 | C1-C2-O4-C5 -180°; C2-O4-C5-C6 180°; C10-C11-C12-C13 -47°; hydrogen bond N15-H···O3 1.87 Å | 2.12 |
| 5 | C1-C2-O4-C5 -180°; C2-O4-C5-C6 56°; C10-C11-C12-C13 145° | 2.18 |